Reaction thermochemistry (computed, gas phase, 298.15 K, ±0.6 kcal/mol):

reaction	type	heat of reaction (kcal/mol)	ΔG (kcal/mol)
CC1COC(C#N)C1 + ClCl -> CC1CC(C#N)OC1Cl + Cl	chlorination of a saturated carbon	-33.5	-32.4
CC1COC(C#N)C1 + O -> CC1COC(C(N)=O)C1	addition of water to the C≡N bond	-22.7	-11.1
CC1COC(C#N)C1 + C -> C#N + CC1COC(C)C1	exchange of groups with methane	5.1	4.8
CC1COC(C#N)C1 + ClCl -> CC1COC(Cl)(C#N)C1 + Cl	chlorination of a saturated carbon	-29.4	-28.7
CC1COC(C(=O)O)C1 -> CC1CCOC1 + O=C=O	loss of carbon dioxide	-4.2	-15.5
CC1COC(C(=O)O)C1 + ClCl -> CC1(Cl)COC(C(=O)O)C1 + Cl	chlorination of a saturated carbon	-31.2	-30.1
CC1COC(C(=O)O)C1 + ClCl -> CC1COC(C(=O)O)C1Cl + Cl	chlorination of a saturated carbon	-28.8	-28.0
CC1COC(C(=O)O)C1 + CO -> COC(=O)C1CC(C)CO1 + O	esterification with methanol	-3.3	-2.6
CC1COC(C2CC2)C1 + [H][H] -> CCCC1CC(C)CO1	opening of the three-membered ring with hydrogen	-36.1	-28.8
CC1COC(C2CC2)C1 + [H][H] -> CC1COC(C(C)C)C1	opening of the three-membered ring with hydrogen	-37.9	-30.1
CC1COC(C2CC2)C1 + ClCl -> CC1COC(C2(Cl)CC2)C1 + Cl	chlorination of a saturated carbon	-30.8	-30.1
CC1COC(C2CC2)C1 + ClCl -> CC1(Cl)COC(C2CC2)C1 + Cl	chlorination of a saturated carbon	-32.5	-31.6